**Reaction enthalpies from bond strengths, computed (isolated molecules, 298.15 K, bond dissociation enthalpies in kcal/mol, ±0.5 kcal/mol)**

COCC=NCC1CC1 + chloromethane (CCl) -> CC=NCC1CC1 + COCCl; broken C-C in COCC=NCC1CC1 85.4, C-Cl in chloromethane (CCl) 83.6; formed C-C in CC=NCC1CC1 90.7, C-Cl in COCCl 83.4; ΔH 169.0 - 174.1 = -5.1 kcal/mol

COCC=NCC=O + hydrogen chloride (Cl) -> COCC=NCCl + formaldehyde (C=O); broken C-C in COCC=NCC=O 70.5, Cl-H in hydrogen chloride (Cl) 103.0; formed C-Cl in COCC=NCCl 71.4, C-H in formaldehyde (C=O) 88.1; ΔH 173.5 - 159.5 = 14.0 kcal/mol

COCC=NCF + ammonia (N) -> NCC=NCF + methanol (CO); broken C-O in COCC=NCF 72.9, N-H in ammonia (N) 107.2; formed C-N in NCC=NCF 75.3, O-H in methanol (CO) 104.7; ΔH 180.1 - 180.0 = 0.1 kcal/mol